Calculated conformers (gas phase, atoms numbered as in the SMILES, hydrogens last, ±0.1 kcal/mol)

**FC(F)C=C=CCC(F)(F)F**

conformer,shape,ΔE (kcal/mol)
1,F1-C2-C4-C5 -123°; C5-C6-C7-C8 -115°; C6-C7-C8-F9 -177°,0.00
2,F1-C2-C4-C5 -120°; C5-C6-C7-C8 119°; C6-C7-C8-F9 178°,0.19

16
FC(F)C=C=CCC(F)(F)F conformer 1, 0.00 kcal/mol
F 0.0528 2.6737 -2.3989
C 0.0885 2.5941 -1.0426
F 0.3739 3.8440 -0.5912
C 1.1574 1.6442 -0.6184
C 0.8846 0.6135 0.1368
C 0.5877 -0.4150 0.8852
C 0.1904 -1.7479 0.3187
C -1.2319 -2.1032 0.6732
F -1.5516 -3.3145 0.2078
F -2.1072 -1.2338 0.1610
F -1.4191 -2.1219 1.9991
H -0.8998 2.3139 -0.6856
H 2.1626 1.8564 -0.9592
H 0.6202 -0.3111 1.9626
H 0.8214 -2.5416 0.7173
H 0.2699 -1.7511 -0.7657

16
FC(F)C=C=CCC(F)(F)F conformer 2, 0.19 kcal/mol
F -0.2521 3.5506 -1.2414
C 0.8176 2.7752 -0.9203
F 1.8826 3.2943 -1.5855
C 0.5795 1.3702 -1.3586
C 0.5782 0.3817 -0.5044
C 0.5697 -0.5884 0.3702
C -0.6770 -1.0345 1.0792
C -0.9983 -2.4796 0.7905
F -2.0889 -2.8678 1.4590
F 0.0044 -3.2884 1.1578
F -1.2262 -2.6936 -0.5071
H 1.0004 2.8655 0.1482
H 0.4100 1.2105 -2.4159
H 1.4937 -1.1073 0.5941
H -1.5336 -0.4382 0.7748
H -0.5599 -0.9501 2.1593

**CCc1cc(C=O)cc(-c2ccccc2)c1**

conformer,shape,ΔE (kcal/mol)
1,C1-C2-C3-C4 -81°; C4-C5-C6-O7 0°; C8-C9-C10-C11 -141°,0.00
2,C1-C2-C3-C4 -78°; C4-C5-C6-O7 -1°; C8-C9-C10-C11 -38°,0.05
3,C1-C2-C3-C4 90°; C4-C5-C6-O7 179°; C8-C9-C10-C11 38°,0.08
4,C1-C2-C3-C4 -8°; C4-C5-C6-O7 1°; C8-C9-C10-C11 -141°,0.64
5,C1-C2-C3-C4 -158°; C4-C5-C6-O7 -179°; C8-C9-C10-C11 -37°,0.86

**CS[C@H]1CCCN[C@H](SC)NC1**

conformer,shape,ΔE (kcal/mol)
1,C1-S2-C3-C4 71°; N7-C8-S9-C10 69°,0.00
2,C1-S2-C3-C4 -57°; N7-C8-S9-C10 69°,0.09
3,C1-S2-C3-C4 165°; N7-C8-S9-C10 -83°,0.80
4,C1-S2-C3-C4 172°; N7-C8-S9-C10 173°,1.34
5,C1-S2-C3-C4 162°; N7-C8-S9-C10 157°,1.89

**NN/C(=N/O)[C@H]1C[C@H](N)[C@H]2CCO[C@H]21**

conformer,shape,ΔE (kcal/mol)
1,H15-N1-N2-C3 -30°; N1-N2-C3-N4 -12°; C3-N4-O5-H18 174°; N2-C3-C6-C7 -111°; C7-C8-N9-H23 63°; hydrogen bond N2-H···O13 1.97 Å,0.00
2,H15-N1-N2-C3 30°; N1-N2-C3-N4 12°; C3-N4-O5-H18 -178°; N2-C3-C6-C7 -51°; C7-C8-N9-H23 59°; hydrogen bond N2-H···O13 2.06 Å,0.30
3,H15-N1-N2-C3 -32°; N1-N2-C3-N4 -13°; C3-N4-O5-H18 177°; N2-C3-C6-C7 -112°; C7-C8-N9-H23 -49°; hydrogen bond N2-H···O13 1.96 Å,1.36
4,H15-N1-N2-C3 30°; N1-N2-C3-N4 12°; C3-N4-O5-H18 -178°; N2-C3-C6-C7 -56°; C7-C8-N9-H23 -56°; hydrogen bond N2-H···O13 2.03 Å,1.47

**NN/C(=N/O)[C@H]1C[C@@H](N)[C@H]2CCO[C@@H]21**

conformer,shape,ΔE (kcal/mol)
1,H15-N1-N2-C3 27°; N1-N2-C3-N4 12°; C3-N4-O5-H18 178°; N2-C3-C6-C7 -116°; C7-C8-N9-H23 -55°,0.00
2,H15-N1-N2-C3 -85°; N1-N2-C3-N4 11°; C3-N4-O5-H18 179°; N2-C3-C6-C7 -114°; C7-C8-N9-H23 59°,0.84
3,H15-N1-N2-C3 87°; N1-N2-C3-N4 -15°; C3-N4-O5-H18 176°; N2-C3-C6-C7 -72°; C7-C8-N9-H23 -73°,1.22
4,H15-N1-N2-C3 -82°; N1-N2-C3-N4 16°; C3-N4-O5-H18 179°; N2-C3-C6-C7 -42°; C7-C8-N9-H23 173°,1.37
5,H15-N1-N2-C3 -29°; N1-N2-C3-N4 -13°; C3-N4-O5-H18 180°; N2-C3-C6-C7 121°; C7-C8-N9-H23 -81°,1.58

**NN/C(=N/O)[C@H]1C[C@@H](N)[C@@H]2CCO[C@@H]21**

conformer,shape,ΔE (kcal/mol)
1,H15-N1-N2-C3 -26°; N1-N2-C3-N4 -9°; C3-N4-O5-H18 174°; N2-C3-C6-C7 -95°; C7-C8-N9-H23 -178°; hydrogen bond N2-H···N9 2.12 Å,0.00
2,H15-N1-N2-C3 84°; N1-N2-C3-N4 -12°; C3-N4-O5-H18 -179°; N2-C3-C6-C7 116°; C7-C8-N9-H23 -64°,1.34
3,H15-N1-N2-C3 -86°; N1-N2-C3-N4 10°; C3-N4-O5-H18 179°; N2-C3-C6-C7 -108°; C7-C8-N9-H23 179°,2.26
4,H15-N1-N2-C3 -86°; N1-N2-C3-N4 10°; C3-N4-O5-H18 178°; N2-C3-C6-C7 -112°; C7-C8-N9-H23 -61°,3.05
5,H15-N1-N2-C3 -83°; N1-N2-C3-N4 11°; C3-N4-O5-H18 178°; N2-C3-C6-C7 -81°; C7-C8-N9-H23 52°,3.78